Bonds broken and formed, calculated (gas phase, 298.15 K, bond dissociation enthalpies in kcal/mol, ±0.5 kcal/mol)

CC(C=O)Cc1ccccc1 + hydrogen bromide (Br) → CC(Br)Cc1ccccc1 + formaldehyde (C=O): ΔH 9.9 kcal/mol
  broken: C-C in CC(C=O)Cc1ccccc1 82.7, Br-H in hydrogen bromide (Br) 87.2
  formed: C-Br in CC(Br)Cc1ccccc1 71.9, C-H in formaldehyde (C=O) 88.1